Conformers (computed, gas phase, atoms numbered as in the SMILES, hydrogens last, machine-learned potential, ±0.1 kcal/mol)

O=C(C[SiH3])CC1CCC1

| conformer | shape | relative energy (kcal/mol) |
| --- | --- | --- |
| 1 | O1-C2-C3-Si4 -87°; O1-C2-C5-C6 13°; C2-C5-C6-C7 174° | 0.00 |
| 2 | O1-C2-C3-Si4 -85°; O1-C2-C5-C6 -2°; C2-C5-C6-C7 -175° | 0.26 |
| 3 | O1-C2-C3-Si4 86°; O1-C2-C5-C6 -12°; C2-C5-C6-C7 -73° | 0.73 |
| 4 | O1-C2-C3-Si4 -88°; O1-C2-C5-C6 -96°; C2-C5-C6-C7 172° | 0.78 |
| 5 | O1-C2-C3-Si4 -72°; O1-C2-C5-C6 111°; C2-C5-C6-C7 -172° | 0.88 |

O=C(C[SiH3])Cc1ccc(F)cc1

| conformer | shape | relative energy (kcal/mol) |
| --- | --- | --- |
| 1 | O1-C2-C3-Si4 -83°; O1-C2-C5-C6 115°; C2-C5-C6-C7 -66° | 0.00 |
| 2 | O1-C2-C3-Si4 -90°; O1-C2-C5-C6 -108°; C2-C5-C6-C7 67° | 0.41 |
| 3 | O1-C2-C3-Si4 -85°; O1-C2-C5-C6 13°; C2-C5-C6-C7 -83° | 1.31 |
| 4 | O1-C2-C3-Si4 -96°; O1-C2-C5-C6 44°; C2-C5-C6-C7 -69° | 1.38 |

O=C(Cc1ccc(C(F)(F)F)cc1)CC1CCC1

| conformer | shape | relative energy (kcal/mol) |
| --- | --- | --- |
| 1 | O1-C2-C3-C4 106°; C2-C3-C4-C5 -68°; C6-C7-C8-F9 -88°; O1-C2-C14-C15 -47°; C2-C14-C15-C16 -71° | 0.00 |
| 2 | O1-C2-C3-C4 -101°; C2-C3-C4-C5 -115°; C6-C7-C8-F9 -84°; O1-C2-C14-C15 23°; C2-C14-C15-C16 172° | 0.09 |
| 3 | O1-C2-C3-C4 -110°; C2-C3-C4-C5 66°; C6-C7-C8-F9 147°; O1-C2-C14-C15 -9°; C2-C14-C15-C16 -69° | 0.67 |
| 4 | O1-C2-C3-C4 -102°; C2-C3-C4-C5 -113°; C6-C7-C8-F9 -88°; O1-C2-C14-C15 20°; C2-C14-C15-C16 168° | 0.71 |
| 5 | O1-C2-C3-C4 -129°; C2-C3-C4-C5 -109°; C6-C7-C8-F9 -61°; O1-C2-C14-C15 -16°; C2-C14-C15-C16 -70° | 0.83 |